Geometry (computed, isolated molecules, Å, at the energy minimum)

CC(C)[C@@]1(C(=O)O)O[C@H](N)[C@@](Br)(/C=C/c2ccccn2)S1, C14H17BrN2O3S

Rotational constants (GHz): 0.414, 0.135, 0.118

38
CC(C)[C@@]1(C(=O)O)O[C@H](N)[C@@](Br)(/C=C/c2ccccn2)S1
C -0.7924 1.6732 -1.2214
H -4.2367 4.3886 -1.7340
H 1.0084 -2.5151 4.6490
Br 2.7421 0.1486 -1.6145
H -1.3288 1.1160 -3.8788
C -2.0009 1.8323 -3.4293
O 3.5712 0.1911 2.9999
H 3.5732 -1.7691 0.7570
H -1.0410 -1.4504 3.7278
N 0.8681 -2.2995 -1.3831
C 1.7483 -0.7542 1.7695
O 1.6424 -1.7741 0.7927
C -3.6170 3.6591 -2.2392
C 1.5715 -2.2870 3.7453
H -0.6984 2.1858 -0.2721
C -3.8625 3.3232 -3.5640
N -2.6318 3.1309 -1.5118
O 4.0935 -1.2757 1.4092
C -1.8377 2.2208 -2.0959
C -3.0292 2.3903 -4.1699
S 1.1675 0.8210 0.9910
H -4.6762 3.7857 -4.1026
C 0.9593 -1.0740 3.0478
H 2.6074 -2.1141 4.0322
C 1.0146 0.0460 -0.6076
H -0.9847 -0.4842 2.2544
C -0.0231 0.6187 -1.5080
H 0.5569 -3.2326 -1.1598
C -0.5201 -1.3159 2.7810
C 0.7434 -1.4299 -0.2805
H -0.6598 -2.2283 2.1992
H 1.0770 -0.1993 3.6911
H -0.2811 -1.4778 0.0925
H 1.8131 -2.3217 -1.7413
C 3.2315 -0.5544 2.1254
H -0.1216 0.0784 -2.4415
H -3.1755 2.1067 -5.2023
H 1.5291 -3.1593 3.0926

CC(C)[C@@]1(C(=O)O)O[C@@]2(B(O)O)C[C@H](N)SC[C@@]12C=O, C11H18BNO6S

Rotational constants (GHz): 0.479, 0.289, 0.253

38
CC(C)[C@@]1(C(=O)O)O[C@@]2(B(O)O)C[C@H](N)SC[C@@]12C=O
C -1.6797 0.9538 -0.7402
O -1.9815 -2.0031 1.5673
H 3.6885 0.4258 1.0540
C 0.3576 -0.5932 -0.4791
H -3.9060 0.5428 -2.3999
S -0.4818 -0.1016 -3.0271
H 2.2729 1.1137 3.0281
H 1.1556 1.9700 0.3255
C 1.7240 1.7884 2.3696
O 1.1912 -2.5780 -1.5548
N -3.0801 -0.0322 -2.5280
H 2.2332 2.7511 2.3822
H 1.6692 -0.3383 -2.1628
H -0.2597 -1.0366 2.6946
C 0.8233 -0.0227 0.9082
H -3.0802 -0.3329 -3.4957
O 2.4898 -1.5724 1.6702
C 3.0975 1.0582 0.3972
O -3.0173 -1.8849 -0.5366
C 0.7750 0.1222 -1.7483
B -2.0989 -1.4335 0.3317
H 3.5794 2.0332 0.3250
H 0.7205 1.9247 2.7692
H -1.9535 1.7556 -2.6966
H 0.9634 1.1813 -1.6004
C 1.6858 1.2416 0.9444
O -0.5346 0.2846 1.2893
H -2.6096 -2.7199 1.6855
C 0.6117 -2.0856 -0.6213
H -1.0198 1.8080 -0.5857
C -1.0841 -0.2276 0.0301
H 0.2244 -2.7136 0.1998
C 1.4013 -1.0918 1.8426
H -2.6425 1.2267 -0.2992
H -3.0764 -1.3434 -1.3586
H 3.1067 0.6034 -0.5917
O 0.6124 -1.4390 2.8550
C -1.8779 0.7653 -2.2431

CC(C)[C@@]1(C(=O)O)O[C@]2(B(O)O)C[C@@H](N)SC[C@]21C=O, C11H18BNO6S

Rotational constants (GHz): 0.493, 0.298, 0.245

38
CC(C)[C@@]1(C(=O)O)O[C@]2(B(O)O)C[C@@H](N)SC[C@]21C=O
H -2.1225 1.9990 -0.7351
C 2.7933 -0.5794 -1.2668
H -2.9548 2.1478 0.8073
H -3.0740 0.2408 2.4153
H -0.8360 -2.5870 0.9952
H -0.5728 3.3034 2.4157
H 3.1415 -2.2537 -2.3736
C -2.0561 0.1929 0.5014
H -0.6654 0.6897 -1.9966
N 3.6584 -1.4894 -1.9577
H -3.6752 1.1976 -0.4869
C 1.5985 1.4028 0.4887
C 2.1313 -1.2880 -0.0574
O -0.5538 2.7200 1.6452
H 0.3927 2.1066 -1.7224
H 1.8267 1.1232 1.5322
H -3.8551 -0.7615 1.1895
H 2.6770 -1.0170 0.8477
H 0.3063 -1.5831 -2.5206
C 0.2807 1.0346 -1.5840
H 2.2480 -2.3649 -0.1872
S 1.6087 0.1694 -2.5315
B -0.2177 -2.0117 -0.7136
H -1.9894 -0.5072 -0.3347
O 2.2163 2.2722 -0.0711
O -0.2423 -2.2288 -2.0457
O 0.0688 -0.7590 1.4078
C -2.7329 1.4630 -0.0099
C -2.8928 -0.4572 1.5981
C 0.6627 -0.8912 0.0546
H 3.3939 0.2571 -0.9265
C 0.4542 0.6222 -0.1494
H -2.4047 -1.3352 2.0142
O -0.8933 -2.8805 0.0798
H 4.1883 -1.0266 -2.6836
O -0.6772 1.1767 3.2746
C -0.6174 0.4472 0.9757
C -0.6137 1.4555 2.1112

CC(C)[C@]1(C(=O)Oc2ccc3nnccc3c2)CC[C@@H](CN)CC1, C19H25N3O2

Rotational constants (GHz): 0.508, 0.109, 0.099

49
CC(C)[C@]1(C(=O)Oc2ccc3nnccc3c2)CC[C@@H](CN)CC1
H -1.1599 3.5657 0.3058
N -3.0245 4.2884 -0.2289
C 2.6696 -3.2381 2.1513
C 2.1341 -2.4152 1.2021
N 2.5098 -4.3972 4.2174
H 1.7813 1.9973 -1.6461
H -0.6113 -2.0030 -1.7287
C 0.8679 0.0184 0.0116
H -1.3436 1.3745 0.3353
C 0.1136 0.7185 -1.1038
C -1.4915 3.1797 -1.7983
C -1.6184 4.0556 -0.5537
C 0.0755 -2.1976 2.4816
H -0.5586 -1.8050 -3.4793
H 0.0005 2.6290 -3.2408
H -2.2052 1.3176 -2.5930
C 0.2395 -0.1209 -2.4138
H -2.0232 3.7001 -2.6025
H -0.9210 -1.7917 2.5853
C 1.6644 -0.6340 -2.6231
C 0.6184 -3.0491 3.4742
H -1.0537 4.9799 -0.7271
H 0.1662 -4.5955 6.4377
N 1.8693 -4.7357 5.2982
O 0.2347 -1.1366 0.3894
H 3.6617 -3.6532 2.0512
C 1.9204 -3.5707 3.3087
H 0.8416 2.5697 -0.3027
H -3.1507 1.9267 -1.2421
H 2.4136 0.1447 -2.4908
H 0.0183 0.5716 -3.2282
C -0.0484 -3.4301 4.6487
C -0.7400 -1.2859 -2.5377
H 2.6912 -2.1448 0.3181
C 0.8274 -1.8991 1.3832
H -3.4534 4.8678 -0.9393
H 0.4578 3.9947 -2.2539
C -2.1353 1.8046 -1.6169
H -1.8405 -0.0470 -0.5438
C -1.3482 0.9163 -0.6579
O 1.8818 0.3926 0.5308
H -3.1091 4.7911 0.6436
C 0.6138 -4.2612 5.5135
H 1.7720 -1.0390 -3.6285
H -1.0485 -3.0792 4.8636
H 1.8904 -1.4415 -1.9234
C -0.0313 3.0185 -2.2210
C 0.7585 2.1043 -1.2862
H -1.7769 -0.9559 -2.5396

CC(C)[C@]1(C(=O)Oc2ccc3nnccc3c2)CC[C@H](CN)CC1, C19H25N3O2

Rotational constants (GHz): 0.695, 0.097, 0.093

49
CC(C)[C@]1(C(=O)Oc2ccc3nnccc3c2)CC[C@H](CN)CC1
C -4.8366 -0.6559 1.9952
C 4.7430 0.6692 -0.8445
H -0.1553 3.0930 0.7931
H -0.9681 -1.6859 0.8472
C -0.7944 0.4367 0.5766
H -2.2115 1.8826 -0.0876
C -3.3244 -0.6183 1.8021
N 7.1096 -1.7371 -2.0254
C -0.2981 2.8039 -0.2471
O 1.4530 0.5088 1.4993
H -3.3019 -1.9308 0.0950
H 3.0062 1.7350 -0.2107
H 6.8341 -3.6814 -2.6280
H -1.5923 2.0655 -2.4529
H -0.7221 3.6552 -0.7782
C -2.9219 -0.9433 0.3678
C 2.9901 -1.4891 -1.2759
C 6.3113 -2.8132 -2.2546
N 6.5895 -0.6337 -1.5729
H -1.1294 -1.1882 -0.8245
C 0.7165 0.2924 0.5782
C -2.7303 0.7228 2.2216
H -0.7483 0.0424 2.6835
C 4.3702 -1.6448 -1.5511
H -5.0587 -0.5785 3.0663
C 4.9583 -2.8219 -2.0389
H -5.2077 -1.6260 1.6607
N -5.5109 0.3727 1.1989
H -0.3350 0.8473 -2.2486
C -1.2192 0.7687 2.0178
C 5.2504 -0.5622 -1.3319
H -3.2108 1.5210 1.6510
H -0.8252 1.7418 2.3100
O 1.1721 -0.1463 -0.6375
H -2.8996 -1.3903 2.4557
H 2.2978 -2.3029 -1.4405
C -1.2951 1.1932 -1.8699
C 2.5395 -0.2897 -0.8061
H -2.0346 0.4147 -2.0464
H 4.3652 -3.7041 -2.2369
C -1.4073 -0.9242 0.1939
H -5.4469 1.2724 1.6556
H 0.6843 2.6079 -0.6819
H -3.3989 -0.2272 -0.3033
H 5.4400 1.4796 -0.6892
C -1.2080 1.5844 -0.3964
H -2.9514 0.9136 3.2748
H -6.4962 0.1630 1.1229
C 3.4091 0.8072 -0.5863

CC(C)[C@@]1(C(=O)n2ncnn2)C[C@H](O)N[C@@H](C#N)[C@@H]1B(O)O, C11H17BN6O4

Rotational constants (GHz): 0.463, 0.247, 0.215

39
CC(C)[C@@]1(C(=O)n2ncnn2)C[C@H](O)N[C@@H](C#N)[C@@H]1B(O)O
H -1.8637 3.2914 -0.2471
H -1.9420 0.1101 1.3549
H 1.8280 -2.8823 1.1834
N -0.8231 -2.5741 -3.7405
O 1.1015 0.2544 -1.8455
C 1.6197 -1.9866 0.5994
H -0.7766 -0.8339 2.8230
H 0.9719 -0.5805 2.8438
C 0.1790 -1.2391 2.4937
N -0.3822 -1.4213 -2.0333
N -0.1202 -1.5634 -3.3384
H 2.5383 1.1255 -0.9816
H -0.4935 -2.2065 0.7167
H -2.2703 1.8037 -2.2948
C -2.1793 1.2806 -0.3970
C 0.2420 -1.4471 0.9818
O -1.9517 1.0508 -1.7919
N -1.2484 -2.3242 -1.5691
H 0.3084 -2.2041 2.9831
H 0.2781 2.3390 -1.0391
N -1.5018 2.4284 0.1369
N 0.9523 4.5568 1.0474
H -2.2282 -0.8349 -0.1064
O 2.9696 1.2784 -0.1339
C 0.5116 3.5881 0.5958
C 0.4944 1.1185 0.7420
C 0.2464 -0.3639 -1.2754
H -3.2465 1.4252 -0.2214
C -1.6998 0.0232 0.2977
H 3.5149 1.3680 2.1814
B 2.0876 1.1955 0.8909
H 1.6867 -2.2629 -0.4535
C -0.1729 -0.1682 0.1788
H -2.1699 -3.8662 -2.6710
H 2.4162 -1.2727 0.8086
H 0.1088 1.2085 1.7597
O 2.5619 1.2486 2.1666
C -1.5008 -3.0261 -2.6514
C -0.0465 2.3633 0.0054